## Geometry (calculated, isolated molecules, Å, at the energy minimum)

### NS(=O)(=O)C1CCSCC1, C5H11NO2S2

Rotational constants (GHz): 2.200, 0.603, 0.543

21
NS(=O)(=O)C1CCSCC1 C5H11NO2S2
O 2.5218 -0.9368 1.2226
C -0.3088 1.1961 -0.4584
H -0.7226 -1.8841 -1.8513
H 0.4053 -2.1116 0.3598
H -1.8917 1.8627 -1.7671
C 0.5407 -0.0459 -0.2089
O 2.4866 1.4781 0.6023
N 0.9593 0.6210 2.3667
H -1.8252 -2.5358 -0.6422
S 1.8099 0.2822 0.9971
C -1.2543 -1.6534 -0.9259
H -0.7637 0.7419 -2.5241
H -0.8582 1.4444 0.4512
H 1.1249 1.5695 2.6705
C -0.2725 -1.2775 0.1761
C -1.2943 0.9687 -1.5971
H 1.1531 -0.0564 3.0896
H -0.8225 -1.0720 1.0961
S -2.4682 -0.3576 -1.2499
H 1.1353 -0.2665 -1.1023
H 0.3451 2.0332 -0.7047

### COC[C@H](O)C[C@H]1CO1, C6H12O3

Rotational constants (GHz): 2.850, 0.902, 0.756

21
COC[C@H](O)C[C@H]1CO1 C6H12O3
O 1.0892 -1.0490 -1.3923
H 1.9820 -1.0271 -1.0347
H -3.5327 0.6128 -0.8425
H -0.6957 0.7918 -2.1043
C -1.1931 -0.8908 -0.7782
O -1.6680 1.5172 -0.3690
C -2.6978 1.1396 -1.2882
H 3.5587 0.1171 2.2382
C 0.6495 -0.1526 0.7905
H 0.6059 0.8713 0.4068
C -1.3925 0.4878 -1.3325
H 1.9760 0.4751 2.9622
O 1.9806 -0.4904 1.1310
H -1.3984 -1.6217 -1.5627
H -0.0040 -0.2217 1.6674
H -1.9059 -1.0558 0.0315
C 2.5435 0.4398 2.0281
H -2.9493 1.8927 -2.0232
C 0.2183 -1.1359 -0.2753
H 0.2714 -2.1424 0.1544
H 2.5624 1.4425 1.5927